Calculated conformers of CC(C)[C@H]1CCc2c(/C=N\O)nc(Cl)c(C[C@H]3CCCN3)c2C1 (isolated molecules, atoms numbered as in the SMILES, hydrogens last, from a machine-learned potential, ±0.004 eV)

| conformer | shape | ΔE (eV) |
| --- | --- | --- |
| 1 | C1-C2-C4-C5 -62°; C7-C8-C9-N10 180°; C9-N10-O11-H37 1°; C13-C15-C16-C17 -81°; C15-C16-C17-C18 -178°; hydrogen bond O11-H···N12 1.73 Å | 0.000 |
| 2 | C1-C2-C4-C5 -51°; C7-C8-C9-N10 178°; C9-N10-O11-H37 1°; C13-C15-C16-C17 -98°; C15-C16-C17-C18 72°; hydrogen bond O11-H···N12 1.73 Å | 0.105 |
| 3 | C1-C2-C4-C5 75°; C7-C8-C9-N10 -60°; C9-N10-O11-H37 -177°; C13-C15-C16-C17 -81°; C15-C16-C17-C18 -177° | 0.108 |
| 4 | C1-C2-C4-C5 177°; C7-C8-C9-N10 -60°; C9-N10-O11-H37 -176°; C13-C15-C16-C17 -81°; C15-C16-C17-C18 169° | 0.152 |